**Enthalpies of isomers (computed, isolated molecules, 298.15 K)**

C5H8O2S2 (±0.19 kcal/mol):

isomer                       relative enthalpy (kcal/mol)
C[S@@](=O)/C=C\[C@H](S)C=O   0.0
C[S@@](=O)/C=C/[C@@H](S)C=O  0.2
C[S@@](=O)/C=C\[C@@H](S)C=O  0.3
C[S@@](=O)/C=C/[C@H](S)C=O   0.3

C5H7NO5 (±0.2 kcal/mol):

isomer                      relative enthalpy (kcal/mol)
O=C(/C=C/[N+](=O)[O-])OCCO  0.0
O=C(/C=C\[N+](=O)[O-])OCCO  2.6

C11H10BNO3 (±0.3 kcal/mol):

isomer                              relative enthalpy (kcal/mol)
N#Cc1ccc([C@@H](C=O)/C=C\B(O)O)cc1  0.0
N#Cc1ccc([C@@H](C=O)/C=C/B(O)O)cc1  0.0

C18H18N4 (±0.9 kcal/mol):

isomer                                 relative enthalpy (kcal/mol)
CN(c1cnc2c(c1)CCCN2)c1cccc2ncccc12     0.0
CC(C)(C/N=C/c1cccc2ncccc12)c1ncccn1    6.0
CC(C)(C)c1ccc2c(/N=N/c3ccccc3)ncnc2c1  22.1

C6H15NO2Si (±0.2 kcal/mol):

isomer                  relative enthalpy (kcal/mol)
C[Si](C)(C)C/C(CO)=N\O  0.0
C[Si](C)(C)C/C(CO)=N/O  1.8

C20H37NS (±0.9 kcal/mol):

isomer                                                       relative enthalpy (kcal/mol)
CC(C)(C)[C@@H]1CC[C@H]2CC[C@@H](CSC3CCCCCC3)[C@@H]2N1        0.0
CC[C@@H]1[C@@H]2CCCC[C@H]3CCS[C@@H]3[C@H]2NCC[C@H]1C(C)(C)C  13.3

C14H23NO4 (±0.3 kcal/mol):

isomer                                    relative enthalpy (kcal/mol)
O=C(O)[C@@H]1C[C@@]1(CO)C(=O)NC1CCCCCCC1  0.0
O=C(O)[C@@H]1C[C@]1(CO)C(=O)NC1CCCCCCC1   3.8

C19H21N3S2 (±1 kcal/mol):

isomer                                              relative enthalpy (kcal/mol)
C[C@@H](c1ccccc1)c1c(Sc2ccsn2)[nH]c2c1CC[C@H](N)C2  0.0
CS/C(=C(/c1ccccc1SC)C(C)(C)C)c1nccc(C#N)n1          26.3